Isomers, calculated (isolated molecules, 298.15 K, ±1 kJ/mol)

**C13H16O**

{"isomer": "c1ccc(C[C@H]2CC[C@@H]2[C@H]2CO2)cc1", "delta_h_relative_to_the_lowest_isomer_listed_kj_per_mol": 0.0}
{"isomer": "c1ccc(C[C@H]2CC[C@@H]2[C@@H]2CO2)cc1", "delta_h_relative_to_the_lowest_isomer_listed_kj_per_mol": 0.1}
{"isomer": "c1ccc(C[C@H]2CC[C@H]2[C@H]2CO2)cc1", "delta_h_relative_to_the_lowest_isomer_listed_kj_per_mol": 7.2}
{"isomer": "c1ccc(C[C@H]2CC[C@H]2[C@@H]2CO2)cc1", "delta_h_relative_to_the_lowest_isomer_listed_kj_per_mol": 10.6}

**C10H17N3O5**

{"isomer": "CO[C@]12[C@H](N[C@@]3(O)O[C@@H]13)[C@@](O)(N/C=N\\O)C[C@H]2C", "delta_h_relative_to_the_lowest_isomer_listed_kj_per_mol": 0.0}
{"isomer": "CO[C@]12[C@H](C)C[C@](O)(N/C=N\\O)[C@@H]1N[C@]1(O)O[C@H]21", "delta_h_relative_to_the_lowest_isomer_listed_kj_per_mol": 85.9}
{"isomer": "CO[C@]12[C@H](C)C[C@@](O)(N/C=N\\O)[C@@H]1N[C@]1(O)O[C@H]21", "delta_h_relative_to_the_lowest_isomer_listed_kj_per_mol": 88.1}

**C13H16OS**

{"isomer": "C=C[C@H](Cc1ccccc1)S/C=C\\CO", "delta_h_relative_to_the_lowest_isomer_listed_kj_per_mol": 0.0}
{"isomer": "C=C[C@H](Cc1ccccc1)S/C=C/CO", "delta_h_relative_to_the_lowest_isomer_listed_kj_per_mol": 0.1}

**C13H24**

{"isomer": "CC(C)[C@H]1CCC[C@H]2CCCC[C@@H]21", "delta_h_relative_to_the_lowest_isomer_listed_kj_per_mol": 0.0}
{"isomer": "CC(C)[C@H]1CCC[C@H]2CCCC[C@H]21", "delta_h_relative_to_the_lowest_isomer_listed_kj_per_mol": 8.8}
{"isomer": "CC(C)[C@H]1CCC[C@@H]2CCCC[C@@H]21", "delta_h_relative_to_the_lowest_isomer_listed_kj_per_mol": 28.6}
{"isomer": "CC(C)[C@H]1CCC[C@@H]2CCCC[C@H]21", "delta_h_relative_to_the_lowest_isomer_listed_kj_per_mol": 36.2}